## Computed bonds broken and formed (isolated molecules, 298.15 K, bond dissociation enthalpies in kJ/mol, ±2 kJ/mol)

C=CC=CC(=O)c1ccc(C(F)(F)F)cc1 + [H][H] -> C=C + C=CC(=O)c1ccc(C(F)(F)F)cc1: ΔH -1 kJ/mol
  broken: C-C in C=CC=CC(=O)c1ccc(C(F)(F)F)cc1 491, H-H in [H][H] 435
  formed: C-H in C=C 462, C-H in C=CC(=O)c1ccc(C(F)(F)F)cc1 465

CC(=O)NC1CC(N)OC1=O + S -> CC(=O)NS + NC1CCC(=O)O1: ΔH 61 kJ/mol
  broken: N-C in CC(=O)NC1CC(N)OC1=O 384, S-H in S 380
  formed: N-S in CC(=O)NS 304, C-H in NC1CCC(=O)O1 399

CCCOC(=O)C(O)O + S -> CS + CCOC(=O)C(O)O: ΔH 19 kJ/mol
  broken: C-C in CCCOC(=O)C(O)O 379, S-H in S 380
  formed: C-S in CS 311, C-H in CCOC(=O)C(O)O 429

CC(C)(C)C1CCN(Cl)CC1 + S -> CC(C)(C)C1CCN(S)CC1 + Cl: ΔH -66 kJ/mol
  broken: N-Cl in CC(C)(C)C1CCN(Cl)CC1 250, S-H in S 380
  formed: N-S in CC(C)(C)C1CCN(S)CC1 265, Cl-H in Cl 431